Calculated vibrations (isolated molecules, harmonic)

**N#CCC[C@H](F)C(=O)O, C5H6FNO2**

Frequencies (harmonic, cm-1): 41, 53, 85, 172, 205, 268, 323, 365, 404, 500, 573, 585, 648, 727, 788, 873, 959, 979, 1033, 1108, 1133, 1177, 1234, 1252, 1312, 1355, 1372, 1407, 1428, 1483, 1486, 1851, 2299, 3064, 3073, 3079, 3123, 3133, 3773
Zero-point energy: 291 kJ/mol
Entropy at 298.15 K (vibrations below 60 cm^-1 counted as 60): 398.7 J/(mol K)
Rotational constants (GHz): 3.067, 0.921, 0.831

**C[C@H]1CCc2nnccc2[C@H]([N+](=O)[O-])[C@@H]1/C=N\O, C11H14N4O3**

Frequencies (harmonic, cm-1): 35, 62, 70, 84, 103, 145, 148, 192, 212, 219, 251, 284, 298, 322, 344, 375, 397, 427, 436, 452, 491, 543, 556, 570, 617, 642, 683, 705, 767, 801, 805, 854, 867, 874, 889, 907, 923, 939, 956, 979, 988, 1041, 1056, 1068, 1079, 1107, 1129, 1143, 1170, 1197, 1213, 1226, 1265, 1270, 1290, 1295, 1326, 1335, 1338, 1352, 1378, 1386, 1394, 1398, 1407, 1421, 1424, 1477, 1490, 1496, 1507, 1510, 1602, 1609, 1635, 1703, 3020, 3032, 3036, 3043, 3047, 3076, 3090, 3110, 3116, 3126, 3186, 3202, 3203, 3842
Zero-point energy: 670 kJ/mol
Entropy at 298.15 K (vibrations below 60 cm^-1 counted as 60): 525.2 J/(mol K)
Rotational constants (GHz): 0.600, 0.355, 0.325

**CC#CCSSCC, C6H10S2**

Frequencies (harmonic, cm-1): 11, 29, 46, 84, 130, 178, 196, 228, 268, 308, 362, 367, 459, 523, 660, 690, 762, 771, 878, 989, 1055, 1056, 1057, 1083, 1174, 1202, 1262, 1276, 1297, 1412, 1420, 1454, 1471, 1490, 1493, 1497, 1510, 2318, 3040, 3047, 3052, 3053, 3112, 3113, 3117, 3119, 3126, 3136
Zero-point energy: 379 kJ/mol
Entropy at 298.15 K (vibrations below 60 cm^-1 counted as 60): 443.3 J/(mol K)
Rotational constants (GHz): 1.686, 0.959, 0.710